## Conformers of C#C[C@@H](C[C@H](c1cncnc1)[Si](C)(C)C)[C@@H]1C[C@@H]1C (calculated, isolated molecules, atoms numbered as in the SMILES, hydrogens last, ±0.4 kJ/mol)

conformer,shape,ΔE (kJ/mol)
1,C2-C3-C4-C5 -60°; C3-C4-C5-C6 -60°; C4-C5-C6-C7 -49°; C4-C5-Si12-C13 60°; C2-C3-C16-C17 151°,0.0
2,C2-C3-C4-C5 -59°; C3-C4-C5-C6 -61°; C4-C5-C6-C7 132°; C4-C5-Si12-C13 61°; C2-C3-C16-C17 17°,7.3
3,C2-C3-C4-C5 -173°; C3-C4-C5-C6 -79°; C4-C5-C6-C7 -43°; C4-C5-Si12-C13 58°; C2-C3-C16-C17 143°,8.4
4,C2-C3-C4-C5 -175°; C3-C4-C5-C6 -82°; C4-C5-C6-C7 -50°; C4-C5-Si12-C13 178°; C2-C3-C16-C17 17°,12.3
5,C2-C3-C4-C5 -172°; C3-C4-C5-C6 -161°; C4-C5-C6-C7 138°; C4-C5-Si12-C13 46°; C2-C3-C16-C17 144°,13.5